## Reaction enthalpies from bond strengths, computed (gas phase, 298.15 K, bond dissociation enthalpies in kcal/mol, machine-learned potential, ±0.6 kcal/mol)

C=COCc1ccc([N+](=O)[O-])cc1 + C -> Cc1ccc([N+](=O)[O-])cc1 + C=COC; broken C-C in C=COCc1ccc([N+](=O)[O-])cc1 101.2, C-H in C 104.7; formed C-C in Cc1ccc([N+](=O)[O-])cc1 104.4, C-H in C=COC 98.5; ΔH 205.9 - 202.9 = 3.0 kcal/mol